**Calculated isomers (gas phase, 298.15 K)**

**C12H20O2 (±1 kJ/mol)**

isomer: enthalpy above the lowest of these (kJ/mol)
CC(=O)[C@H]1CCC(=O)[C@H](C(C)(C)C)C1: 0.0
CC(=O)[C@H]1CCC(=O)[C@@H](C(C)(C)C)C1: 2.7

**C10H14BNO6 (±3 kJ/mol)**

COC(CB(O)O)(OC)c1ccc([N+](=O)[O-])cc1: 0.0
COC(Cc1ccc([N+](=O)[O-])cc1)(OC)B(O)O: 26.2

**C12H14NO2P (±1.1 kJ/mol)**

CP(C)[C@H]1C(=O)NC(=O)[C@@H]1c1ccccc1: 0.0
CP(C)[C@H]1C(=O)NC(=O)[C@H]1c1ccccc1: 6.4